**Interaction energies, computed (gas phase, molecules kept rigid in the shapes that they have in contact, zero with the same shapes far apart, from a machine-learned potential, ±0.004 eV)**

**CO[SiH2]C#N and trimethylamine, CN(C)C, Si···N**

distance (Å)  interaction energy (eV)
1.89          -0.301
2.09          -0.804
2.29          -0.914
2.49          -0.855
2.69          -0.737
2.99          -0.549
3.29          -0.393
3.79          -0.221
4.29          -0.126
5.29          -0.046
6.29          -0.018
8.29          -0.005

**C=C=CC(=C)C and ammonia, N, C···N**

distance (Å)  interaction energy (eV)
2.97          -0.036
3.17          -0.094
3.37          -0.107
3.57          -0.100
3.77          -0.086
4.07          -0.064
4.37          -0.046
4.87          -0.026
5.37          -0.015
6.37          -0.005
7.37          -0.002
9.37          0.000